Calculated heats of reaction (isolated molecules, 298.15 K, machine-learned potential, ±4 kJ/mol)

reaction: type; ΔH (kJ/mol); Gibbs energy of reaction (kJ/mol)
CCC=Cc1ccc([N+](=O)[O-])cc1 + FC(F)F (fluoroform) = O=[N+]([O-])c1ccc(C=CCC(F)(F)F)cc1 + C (methane): reverse of the exchange of groups with methane; -35; -26
C=CCC(F)(F)F + Cc1ccc([N+](=O)[O-])cc1 = O=[N+]([O-])c1ccc(C=CCC(F)(F)F)cc1 + C (methane): reverse of the exchange of groups with methane; -25; -12